## Effects of one substituent (computed, isolated molecules, 298.15 K, ±0.02 eV)

### Bond dissociation enthalpy

substituent: molecule | product | bond dissociation enthalpy (eV)
methyl: CC(=O)Oc1ccc2cc(C)oc2c1 | CC(=O)Oc1[c]cc2cc(C)oc2c1 + [H] | 4.960
ethynyl: C#Cc1cc2ccc(OC(C)=O)cc2o1 | C#Cc1cc2c[c]c(OC(C)=O)cc2o1 + [H] | 4.960
cyano: CC(=O)Oc1ccc2cc(C#N)oc2c1 | CC(=O)Oc1[c]cc2cc(C#N)oc2c1 + [H] | 4.961
acetyl: CC(=O)Oc1ccc2cc(C(C)=O)oc2c1 | CC(=O)Oc1[c]cc2cc(C(C)=O)oc2c1 + [H] | 4.962
isopropyl: CC(=O)Oc1ccc2cc(C(C)C)oc2c1 | CC(=O)Oc1[c]cc2cc(C(C)C)oc2c1 + [H] | 4.972

cyano: CS(=O)(=O)c1cccc(C(=O)CC#N)c1 | CS(=O)(=O)c1[c]c(C(=O)CC#N)ccc1 + [H] | 4.883
cyclopropyl: CS(=O)(=O)c1cccc(C(=O)CC2CC2)c1 | CS(=O)(=O)c1[c]c(C(=O)CC2CC2)ccc1 + [H] | 4.908
trifluoromethyl: CS(=O)(=O)c1cccc(C(=O)CC(F)(F)F)c1 | CS(=O)(=O)c1[c]c(C(=O)CC(F)(F)F)ccc1 + [H] | 4.910
hydroxymethyl: CS(=O)(=O)c1cccc(C(=O)CCO)c1 | CS(=O)(=O)c1[c]c(C(=O)CCO)ccc1 + [H] | 4.926
H: CC(=O)c1cccc(S(C)(=O)=O)c1 | CC(=O)c1[c]c(S(C)(=O)=O)ccc1 + [H] | 4.927

### Proton affinity

substituent: molecule | product | proton affinity (eV)
mercapto: CC(C)C1CN(S)CCO1 | CC(C)C1C[NH+](S)CCO1 | 9.267
methylthio: CSN1CCOC(C(C)C)C1 | CS[NH+]1CCOC(C(C)C)C1 | 9.524
vinyl: C=CN1CCOC(C(C)C)C1 | C=C[NH+]1CCOC(C(C)C)C1 | 9.584
ethyl: CCN1CCOC(C(C)C)C1 | CC[NH+]1CCOC(C(C)C)C1 | 9.995
aminomethyl: CC(C)C1CN(CN)CCO1 | CC(C)C1C[NH+](CN)CCO1 | 10.056